A distorted molecule: calculated positions (Å) and forces (eV/Å, ±0.009); atoms in the order of the SMILES, hydrogens last

S[C@@H]1O[C@@H]1Br

Energy above the relaxed shape: 0.039 eV

8
positions, forces
S 0.798 1.804 0.006 -0.055 0.162 0.218
C 0.731 0.070 -0.265 -1.130 -0.365 -0.414
O -0.241 -0.435 -1.254 0.292 -0.310 0.689
C -0.379 -0.849 0.081 0.310 0.857 -0.120
Br -1.939 -0.227 1.041 0.291 -0.061 -0.167
H -0.466 1.955 0.441 0.139 -0.110 -0.056
H 1.715 -0.348 -0.402 0.171 -0.106 0.060
H -0.207 -1.884 0.342 -0.018 -0.067 -0.207

Bond to hydrogen, length, relaxed length, force on H away from its neighbour:
S1–H6 1.345 1.339 -0.161
C2–H7 1.078 1.083 0.190
C4–H8 1.081 1.081 0.011